Conformers, calculated (isolated molecules, atoms numbered as in the SMILES, hydrogens last, ±0.4 kJ/mol)

C=C[C@@]12NCNCC[C@@H]1CCC[C@H]1CCC[C@@H](S(C)(=O)=O)[C@H]12:

conformer: shape, ΔE (kJ/mol)
1: C1-C2-C3-N4 4°; C16-C17-S18-C19 52°; C12 on C13 equatorial; S18 on C17 equatorial; C3 on C22 axial; hydrogen bond N4-H···O21 2.21 Å, 0.0
2: C1-C2-C3-N4 22°; C16-C17-S18-C19 -79°; C12 on C13 axial; S18 on C17 axial; C3 on C22 equatorial, 3.1
3: C1-C2-C3-N4 13°; C16-C17-S18-C19 -72°; C12 on C13 equatorial; S18 on C17 equatorial; C3 on C22 axial; hydrogen bond N4-H···O20 2.24 Å, 5.5
4: C1-C2-C3-N4 -141°; C16-C17-S18-C19 -70°; C12 on C13 equatorial; S18 on C17 equatorial; C3 on C22 axial; hydrogen bond N4-H···O20 2.29 Å, 7.0
5: C1-C2-C3-N4 21°; C16-C17-S18-C19 -80°; C12 on C13 axial; S18 on C17 axial; C3 on C22 equatorial, 15.3

C=C[C@@H]1[C@@H](B(O)O)N[C@@]1(O)N[C@@H](c1nnno1)C(F)F:

1: C1-C2-C3-C4 -151°; C3-C4-B5-O6 112°; C4-B5-O6-H26 -7°; C4-B5-O7-H27 -180°; N8-C9-O10-H29 -92°; hydrogen bond O6-H···N14 2.03 Å, 0.0
2: C1-C2-C3-C4 -141°; C3-C4-B5-O6 -56°; C4-B5-O6-H26 5°; C4-B5-O7-H27 179°; N8-C9-O10-H29 -46°, 7.4
3: C1-C2-C3-C4 -149°; C3-C4-B5-O6 114°; C4-B5-O6-H26 -4°; C4-B5-O7-H27 -1°; N8-C9-O10-H29 -91°; hydrogen bond O6-H···N8 2.23 Å, 18.5
4: C1-C2-C3-C4 18°; C3-C4-B5-O6 82°; C4-B5-O6-H26 -177°; C4-B5-O7-H27 176°; N8-C9-O10-H29 -61°; hydrogen bond N11-H···O6 2.14 Å, 19.5
5: C1-C2-C3-C4 -127°; C3-C4-B5-O6 88°; C4-B5-O6-H26 -178°; C4-B5-O7-H27 176°; N8-C9-O10-H29 9°, 30.2

C=C[C@@H]1[C@@H](B(O)O)N[C@@]1(O)N[C@H](c1nnno1)C(F)F:

1: C1-C2-C3-C4 -136°; C3-C4-B5-O6 -124°; C4-B5-O6-H26 -1°; C4-B5-O7-H27 -5°; N8-C9-O10-H29 -44°; hydrogen bond O7-H···N11 1.95 Å, 0.0
2: C1-C2-C3-C4 -134°; C3-C4-B5-O6 74°; C4-B5-O6-H26 -177°; C4-B5-O7-H27 -4°; N8-C9-O10-H29 -172°, 11.5
3: C1-C2-C3-C4 -135°; C3-C4-B5-O6 -101°; C4-B5-O6-H26 176°; C4-B5-O7-H27 -178°; N8-C9-O10-H29 -20°; hydrogen bond N11-H···O7 2.27 Å, 13.8
4: C1-C2-C3-C4 -133°; C3-C4-B5-O6 -100°; C4-B5-O6-H26 -3°; C4-B5-O7-H27 -177°; N8-C9-O10-H29 -24°; hydrogen bond N11-H···O7 2.27 Å, 14.8
5: C1-C2-C3-C4 19°; C3-C4-B5-O6 76°; C4-B5-O6-H26 -178°; C4-B5-O7-H27 176°; N8-C9-O10-H29 -55°; hydrogen bond N11-H···O6 2.20 Å, 18.0

C=C[C@@H]1[C@@H](B(O)O)N[C@]1(O)N[C@@H](c1nnno1)C(F)F:

1: C1-C2-C3-C4 -150°; C3-C4-B5-O6 74°; C4-B5-O6-H26 -177°; C4-B5-O7-H27 -3°; N8-C9-O10-H29 42°; hydrogen bond O10-H···O6 1.97 Å, 0.0
2: C1-C2-C3-C4 -139°; C3-C4-B5-O6 -177°; C4-B5-O6-H26 -176°; C4-B5-O7-H27 177°; N8-C9-O10-H29 33°, 8.7
3: C1-C2-C3-C4 -12°; C3-C4-B5-O6 89°; C4-B5-O6-H26 -178°; C4-B5-O7-H27 177°; N8-C9-O10-H29 -147°; hydrogen bond O10-H···N14 2.18 Å, 14.4
4: C1-C2-C3-C4 41°; C3-C4-B5-O6 89°; C4-B5-O6-H26 -178°; C4-B5-O7-H27 176°; N8-C9-O10-H29 155°; hydrogen bond O10-H···N14 2.14 Å, 33.5